Bonds broken and formed, calculated (isolated molecules, 298.15 K, bond dissociation enthalpies in kJ/mol, from a machine-learned potential, ±2 kJ/mol):

CCC=CC(=O)CF + F (hydrogen fluoride) -> CCC=CC(=O)F + CF (fluoromethane): ΔH -13.5 kJ/mol
  broken: C-C in CCC=CC(=O)CF 344.6, F-H in F (hydrogen fluoride) 570.3
  formed: C-F in CCC=CC(=O)F 505.7, C-H in CF (fluoromethane) 422.7

CCCC(=O)C=Cc1ccccc1 + N (ammonia) -> CN (methylamine) + CCC(=O)C=Cc1ccccc1: ΔH 44.9 kJ/mol
  broken: C-C in CCCC(=O)C=Cc1ccccc1 373.5, N-H in N (ammonia) 448.6
  formed: C-N in CN (methylamine) 352.4, C-H in CCC(=O)C=Cc1ccccc1 424.8